Calculated bonds broken and formed (isolated molecules, 298.15 K, bond dissociation enthalpies in kJ/mol, machine-learned potential, ±2 kJ/mol):

C=CNC(C=C)C1CCC1 + chlorine (ClCl) -> chlorocyclobutane (ClC1CCC1) + C=CNC(Cl)C=C; broken C-C in C=CNC(C=C)C1CCC1 287.0, Cl-Cl in chlorine (ClCl) 242.0; formed C-Cl in chlorocyclobutane (ClC1CCC1) 365.0, C-Cl in C=CNC(Cl)C=C 272.8; ΔH 529.0 - 637.8 = -108.8 kJ/mol